## Computed bonds broken and formed (isolated molecules, 298.15 K, bond dissociation enthalpies in kJ/mol, ±2 kJ/mol)

CC(=S)Cl + ClCl → Cl + S=C(Cl)CCl: ΔH -97.4 kJ/mol
  broken: H-C in CC(=S)Cl 362.1, Cl-Cl in ClCl 242.0
  formed: H-Cl in Cl 431.1, C-Cl in S=C(Cl)CCl 270.4

CCC(C)(C)OC + [H][H] → CO + CCC(C)C: ΔH -51.2 kJ/mol
  broken: O-C in CCC(C)(C)OC 357.0, H-H in [H][H] 435.4
  formed: O-H in CO 438.1, C-H in CCC(C)C 405.5

C#CCCC(C)C(N)=O + Cl → C#CCCCl + CCC(N)=O: ΔH 38.9 kJ/mol
  broken: C-C in C#CCCC(C)C(N)=O 356.0, Cl-H in Cl 431.1
  formed: C-Cl in C#CCCCl 356.3, C-H in CCC(N)=O 391.9

N=Cc1ccccc1 + N → N=CN + c1ccccc1: ΔH 4.8 kJ/mol
  broken: C-C in N=Cc1ccccc1 437.9, N-H in N 448.6
  formed: C-N in N=CN 410.7, C-H in c1ccccc1 471.0

Fc1nccnc1Cl + OO → O + Oc1cnc(F)c(Cl)n1: ΔH -305.7 kJ/mol
  broken: H-C in Fc1nccnc1Cl 462.3, O-O in OO 209.5
  formed: H-O in O 496.4, C-O in Oc1cnc(F)c(Cl)n1 481.1